# Computed electron affinities of radicals (gas phase, 298.15 K, ±0.02 eV)

radical	anion	electron affinity (eV)
COc1nc2ccc(C[NH])cc2[nH]1	COc1nc2ccc(C[NH-])cc2[nH]1	1.009
COC1=Nc2ccc(C3CC3)cc2[N]1	COc1nc2ccc(C3CC3)cc2[n-]1	2.847
COC1=Nc2ccc(CN)cc2[N]1	COc1nc2ccc(CN)cc2[n-]1	2.954